# Electron affinities of radicals, computed (gas phase, 298.15 K, ±2 kJ/mol)

radical: anion | electron affinity (kJ/mol)
- CSN1CC[CH]C1=O: CSN1CC[CH-]C1=O | 167
- CSN1CC(C(C)C)[CH]C1=O: CSN1CC(C(C)C)[CH-]C1=O | 178
- CSN1CC(C(C)(C)C)[CH]C1=O: CSN1CC(C(C)(C)C)[CH-]C1=O | 180
- CSN1C[C](C(N)=O)CC1=O: CSN1C[C-](C(N)=O)CC1=O | 182
- CSN1C[C](C=O)CC1=O: CSN1C[C-](C=O)CC1=O | 210
- CSN1CC(S)[CH]C1=O: CSN1CC(S)[CH-]C1=O | 215
- CSN1CC(C(N)=O)[CH]C1=O: CSN1CC(C(N)=O)[CH-]C1=O | 220
- CSN1CC(C(F)(F)F)[CH]C1=O: CSN1CC(C(F)(F)F)[CH-]C1=O | 221
- CSN1CC(O)[CH]C1=O: CSN1CC(O)[CH-]C1=O | 221
- CSN1CC(C=O)[CH]C1=O: CSN1CC(C=O)[CH-]C1=O | 223
- N#C[C]1CC(=O)N(C#N)C1: N#C[C-]1CC(=O)N(C#N)C1 | 231
- CSN1C[C](S(C)(=O)=O)CC1=O: CSN1C[C-](S(C)(=O)=O)CC1=O | 234
- CSN1CC(F)[CH]C1=O: CSN1CC(F)[CH-]C1=O | 236
- CSN1CC(S(C)(=O)=O)[CH]C1=O: CSN1CC(S(C)(=O)=O)[CH-]C1=O | 255
- CSN1CC([O])CC1=O: CSN1CC([O-])CC1=O | 256
- CSN1CC([N+](=O)[O-])[CH]C1=O: CSN1CC([N+](=O)[O-])[CH-]C1=O | 257
- CSN1CC([S])CC1=O: CSN1CC([S-])CC1=O | 259
- [CH2]S(=O)(=O)C1CC(=O)N(SC)C1: [CH2-]S(=O)(=O)C1CC(=O)N(SC)C1 | 268
- N#CC1[CH]C(=O)N(C#N)C1: N#CC1[CH-]C(=O)N(C#N)C1 | 293
- CSN1CC(C([NH])=O)CC1=O: CSN1CC(C([NH-])=O)CC1=O | 329